Heats of reaction (computed, gas phase, 298.15 K, from a machine-learned potential, ±3 kJ/mol):

reaction: type | reaction enthalpy (kJ/mol)
CS(=O)(=O)c1cc(C=O)oc1C1CC1 + methane, C = formaldehyde, C=O + Cc1cc(S(C)(=O)=O)c(C2CC2)o1: exchange of groups with methane | 37.8
CS(=O)(=O)c1cc(C=O)oc1C1CC1 + hydrogen, [H][H] = CCCc1oc(C=O)cc1S(C)(=O)=O: opening of the three-membered ring with hydrogen | -148.3
CS(=O)(=O)c1cc(C=O)oc1C1CC1 + methanol, CO = COC(O)c1cc(S(C)(=O)=O)c(C2CC2)o1: addition of methanol to the carbonyl group | -34.9
CS(=O)(=O)c1cc(C=O)oc1C1CC1 + hydrogen, [H][H] = CS(=O)(=O)c1cc(CO)oc1C1CC1: hydrogenation of the C=O bond | -65.8
CS(=O)(=O)c1cc(C=O)oc1C1CC1 + chlorine, ClCl = CS(=O)(=O)c1cc(C=O)oc1C1CC1Cl + hydrogen chloride, Cl: chlorination of a saturated carbon | -113.0
CS(=O)(=O)c1cc(C=O)oc1C1CC1 + hydrogen cyanide, C#N = CS(=O)(=O)c1cc(C(O)C#N)oc1C1CC1: addition of hydrogen cyanide to the carbonyl group | -35.1
CS(=O)(=O)c1cc(C=O)oc1C1CC1 + hydroxylamine, NO = CS(=O)(=O)c1cc(C=NO)oc1C1CC1 + water, O: oxime formation | -55.1
CS(=O)(=O)c1cc(C=O)oc1C1CC1 + chlorine, ClCl = CS(=O)(=O)c1c(C2CC2)oc(C=O)c1Cl + hydrogen chloride, Cl: chlorination of the aromatic ring | -101.1
O=C(O)C=COC(F)(F)F + hydrogen chloride, Cl = O=C(O)CC(Cl)OC(F)(F)F: addition of hydrogen chloride to the C=C bond | -52.2
O=C(O)C=COC(F)(F)F + hydrogen chloride, Cl = O=C(O)C(Cl)COC(F)(F)F: addition of hydrogen chloride to the C=C bond | -34.9
O=C(O)C=COC(F)(F)F = C=COC(F)(F)F + carbon dioxide, O=C=O: loss of carbon dioxide | -22.3
O=C(O)C=COC(F)(F)F + bromine, BrBr = O=C(O)C(Br)C(Br)OC(F)(F)F: addition of bromine to the C=C bond | -80.8
O=C(O)C=COC(F)(F)F + methane, C = C=COC(F)(F)F + acetic acid, CC(=O)O: exchange of groups with methane | 15.7
O=C(O)C=COC(F)(F)F + methylamine, CN = CNC(=O)C=COC(F)(F)F + water, O: condensation of the acid with methylamine | -29.3
O=C(O)C=COC(F)(F)F + 1,3-butadiene, C=CC=C = O=C(O)C1CC=CCC1OC(F)(F)F: Diels-Alder reaction with 1,3-butadiene | -169.6
O=C(O)C=COC(F)(F)F + methane, C = CC=COC(F)(F)F + formic acid, O=CO: exchange of groups with methane | 36.3